**Computed geometry (gas phase, Å, at the energy minimum)**

CSC[P@@](C)c1cc(N(C)[C@H](C)Cl)cc(C[C@H](O)P(C)C)c1Cl, C16H27Cl2NOP2S

Rotational constants (GHz): 0.172, 0.112, 0.074

50
CSC[P@@](C)c1cc(N(C)[C@H](C)Cl)cc(C[C@H](O)P(C)C)c1Cl
H -3.52 3.92 0.74
C -2.92 4.62 0.15
Cl -0.48 0.43 4.54
H -2.74 1.08 -1.03
H -0.99 -3.94 -1.74
H 2.25 -0.20 5.30
C 1.04 -1.48 0.50
S 0.19 -5.13 -3.46
H -0.86 -3.03 -3.24
H -3.51 5.54 0.04
C -1.30 2.68 -1.10
H 1.28 -2.66 2.70
H 0.99 -1.27 -3.79
N 1.30 -0.57 2.73
H -0.69 1.07 1.90
C 0.66 -0.56 1.48
P 1.18 -2.81 -1.86
H 1.03 1.43 3.02
H -1.06 4.94 -3.12
C 0.47 -1.49 -0.78
H -0.89 2.35 -2.06
C 0.63 -6.20 -2.08
O -0.28 3.26 -0.31
H -0.25 -6.42 -1.48
C -0.91 0.41 -0.11
H 2.62 -1.30 -3.07
P -2.60 3.94 -1.52
H 0.39 2.58 -0.14
H 1.82 -2.20 0.71
C -0.33 0.38 1.16
H 2.06 1.55 5.22
C 1.60 -1.86 3.35
C -0.51 -0.53 -1.06
C 2.23 0.65 4.63
Cl -1.27 -0.47 -2.63
C 1.75 -1.90 -3.34
C 1.13 0.52 3.60
H 2.07 -2.65 -4.07
H 1.02 -7.12 -2.51
H 3.19 0.73 4.12
C -1.94 1.47 -0.40
H -2.00 4.85 0.68
C -1.49 5.26 -2.17
C -0.32 -3.66 -2.54
H 2.67 -1.97 3.53
H -0.69 5.49 -1.47
H 1.06 -1.95 4.29
H 1.40 -5.73 -1.47
H -2.09 6.15 -2.36
H -2.38 1.80 0.54

c1cnc(CN[C@@H](Nc2nnon2)c2ccno2)nc1, C10H10N8O2

Rotational constants (GHz): 0.625, 0.260, 0.223

30
c1cnc(CN[C@@H](Nc2nnon2)c2ccno2)nc1
H -2.12 -1.54 -1.16
O -0.53 1.51 3.40
C 1.31 -2.40 1.29
H 2.10 1.91 -2.03
H -1.07 2.37 -0.46
H -2.19 0.51 0.16
N -1.35 -1.83 1.33
C -1.23 -0.95 -0.91
H 1.04 -3.15 3.29
C 0.58 -2.71 2.42
O -0.92 1.44 -3.15
H -0.55 -0.99 -1.77
C -0.61 1.42 -0.74
N 0.55 1.24 0.15
N 1.20 0.75 2.40
N -0.79 1.69 2.06
N -1.65 0.43 -0.69
H 1.17 0.49 -0.12
C 1.02 1.79 -4.00
H 2.37 -2.60 1.23
C 1.20 1.77 -2.60
N 0.75 -1.84 0.21
H -1.41 -2.57 3.25
C -0.77 -2.38 2.40
N -0.22 1.60 -4.34
C 0.29 1.24 1.48
C -0.05 1.54 -2.13
H 1.76 1.94 -4.78
C -0.56 -1.59 0.28
N 0.70 0.92 3.54

O/C=C\C=C/C(F)F, C5H6F2O

Rotational constants (GHz): 3.240, 1.449, 1.149

14
O/C=C\C=C/C(F)F
F 1.65 1.11 -1.25
C 1.15 -0.77 0.06
O -0.77 1.92 0.23
H 0.16 1.65 0.30
H 0.01 0.03 -1.61
H 2.12 -1.17 0.30
H -2.05 -1.06 1.00
C -1.24 -0.39 0.76
C 0.12 -0.91 0.92
H 0.32 -1.47 1.83
H -2.62 1.17 0.44
F 1.70 -0.86 -2.20
C -1.58 0.87 0.47
C 1.03 -0.12 -1.27

O=CCC[N+](=O)[O-], C3H5NO3

Rotational constants (GHz): 4.887, 1.932, 1.834

12
O=CCC[N+](=O)[O-]
H 0.90 0.64 -1.16
O -1.87 0.72 0.17
C 0.77 -0.08 1.45
O -1.21 1.83 -1.56
C 0.29 -0.87 0.26
H -0.61 -1.42 0.54
N -1.10 0.93 -0.75
H 1.05 -1.62 0.03
C 0.06 -0.00 -0.94
H -0.19 -0.58 -1.83
H 0.82 -0.64 2.41
O 1.10 1.07 1.39

O=C[C@@H](Br)CCO, C4H7BrO2

Rotational constants (GHz): 1.760, 1.406, 0.866

14
O=C[C@@H](Br)CCO
O -0.88 0.78 -1.80
C -0.06 0.59 0.41
H 2.31 -2.00 0.70
Br -0.61 -2.24 0.63
C -1.28 0.86 -0.44
H -2.06 0.13 -0.22
H 0.73 -0.90 -0.95
O 2.36 -0.20 1.60
H 0.70 1.34 0.20
H -0.31 0.66 1.46
H -1.66 1.86 -0.21
C 0.57 -0.76 0.12
C 1.85 -1.01 0.87
H -1.65 0.88 -2.36

C1C[C@@H]2CO[C@H]2O1, C5H8O2

Rotational constants (GHz): 5.601, 2.672, 1.976

15
C1C[C@@H]2CO[C@H]2O1
C -0.80 0.33 1.53
O 0.66 0.20 1.58
O 2.06 -0.17 -0.52
C 0.92 -0.38 0.34
H 0.95 -1.22 -1.99
H -1.23 -0.37 2.23
H 0.78 -1.47 0.41
C -1.30 0.05 0.05
H 0.26 1.35 -0.51
H -1.65 -0.97 -0.05
C 1.09 -0.20 -1.63
H 1.38 0.47 -2.43
H -1.03 1.35 1.84
H -2.11 0.73 -0.22
C 0.03 0.30 -0.62